Vibrations, calculated (gas phase, harmonic)

CC(=O)O[C@@H](C)CCC#N, C7H11NO2:

Vibrational wavenumbers, cm⁻¹: 63, 81, 94, 108, 126, 202, 210, 228, 247, 320, 367, 419, 454, 465, 579, 608, 639, 798, 861, 868, 949, 957, 976, 1043, 1062, 1076, 1098, 1154, 1170, 1254, 1269, 1280, 1347, 1375, 1387, 1413, 1422, 1425, 1473, 1480, 1482, 1489, 1498, 1508, 1792, 2297, 3046, 3050, 3065, 3066, 3084, 3102, 3117, 3129, 3138, 3144, 3182
Zero-point energy: 458 kJ/mol
Entropy at 298.15 K (vibrations below 60 cm^-1 counted as 60): 434.9 J/(mol K)
Rotational constants (GHz): 1.502, 1.308, 0.875

CC(=O)OCC(=O)Br, C4H5BrO3:

Vibrational wavenumbers, cm⁻¹: 45, 56, 84, 96, 209, 293, 310, 361, 446, 461, 601, 649, 790, 846, 959, 1001, 1037, 1074, 1125, 1259, 1300, 1390, 1413, 1452, 1480, 1487, 1821, 1878, 3069, 3089, 3145, 3152, 3187
Zero-point energy: 237 kJ/mol
Entropy at 298.15 K (vibrations below 60 cm^-1 counted as 60): 405.1 J/(mol K)
Rotational constants (GHz): 4.490, 0.575, 0.570

O=C(O)[C@@H](F)CCF, C4H6F2O2:

Vibrational wavenumbers, cm⁻¹: 47, 61, 123, 184, 254, 289, 399, 459, 548, 573, 648, 730, 799, 924, 966, 1025, 1095, 1127, 1137, 1187, 1252, 1271, 1312, 1360, 1406, 1420, 1437, 1470, 1525, 1849, 3058, 3076, 3090, 3120, 3137, 3775
Zero-point energy: 276 kJ/mol
Entropy at 298.15 K (vibrations below 60 cm^-1 counted as 60): 380.0 J/(mol K)
Rotational constants (GHz): 3.739, 1.187, 1.014

C[C@@H]1C[C@@H](C)[C@@H](CSc2ncnc3c2[C@H](N)CN3)C[C@@H]1CO, C16H26N4OS:

Vibrational wavenumbers, cm⁻¹: 16, 21, 30, 69, 75, 80, 124, 130, 148, 162, 168, 182, 206, 211, 243, 250, 256, 266, 272, 287, 309, 312, 341, 348, 391, 406, 426, 454, 486, 498, 506, 517, 534, 556, 568, 577, 642, 652, 665, 712, 741, 768, 799, 809, 835, 861, 871, 888, 906, 933, 953, 962, 983, 990, 993, 1004, 1016, 1022, 1030, 1047, 1064, 1076, 1093, 1102, 1116, 1120, 1137, 1153, 1166, 1180, 1187, 1191, 1219, 1238, 1244, 1258, 1264, 1279, 1285, 1291, 1308, 1309, 1320, 1338, 1344, 1346, 1357, 1364, 1387, 1394, 1396, 1400, 1407, 1411, 1415, 1417, 1422, 1423, 1449, 1456, 1489, 1494, 1498, 1500, 1508, 1511, 1513, 1527, 1532, 1616, 1627, 1663, 2976, 3006, 3012, 3017, 3017, 3026, 3030, 3038, 3042, 3045, 3046, 3054, 3067, 3077, 3096, 3103, 3107, 3109, 3121, 3126, 3145, 3183, 3496, 3586, 3630, 3842
Zero-point energy: 1096 kJ/mol
Entropy at 298.15 K (vibrations below 60 cm^-1 counted as 60): 639.1 J/(mol K)
Rotational constants (GHz): 0.500, 0.130, 0.112